Computed enthalpies of isomers (isolated molecules, 298.15 K)

**C9H16FNOS (±0.02 eV)**

isomer	relative enthalpy (eV)
CO[C@H]1NC[C@@]2(F)CC[C@H](SC)[C@@H]12	0.347
NC[C@]12CCC[C@H]1CO[C@@H](F)SC2	0.250
C[C@]12CCC[C@H](F)[C@H]1N[C@@H](S)OC2	0.000

**C4H7NO4Si (±0.009 eV)**

isomer	relative enthalpy (eV)
O=C(O)CC(=O)O/N=C/[SiH3]	0.005
O=C(O)CC(=O)O/N=C\[SiH3]	0.000

**C15H16FN5O2 (±0.014 eV)**

isomer	relative enthalpy (eV)
COC(=O)/C(=N/c1ncc(C(C)(C)CF)cn1)c1cnccn1	0.124
COC(=O)/C(=N\c1ncc(C(C)(C)CF)cn1)c1cnccn1	0.000